# Reaction energies (calculated, gas phase, 298.15 K, ±3 kJ/mol)

reaction: type, reaction enthalpy (kJ/mol), ΔG (kJ/mol)
- COP(=O)(OC)C(C)CCN + hydrogen bromide (Br) -> COP(=O)(OC)C(C)CCBr + ammonia (N): reverse of the exchange of bromine for amino, -29.7, -31.5
- COP(=O)(OC)C(C)C(Cl)CBr + hydrogen chloride (Cl) -> COP(=O)(OC)C(C)CCBr + chlorine (ClCl): reverse of the chlorination of a saturated carbon, 119.3, 116.4
- methanol (CO) + COP(=O)(O)C(C)CCBr -> COP(=O)(OC)C(C)CCBr + water (O): reverse of the hydrolysis of the phosphate, -13.8, -9.1
- COP(=O)(OC)C(C)CCCl + hydrogen bromide (Br) -> COP(=O)(OC)C(C)CCBr + hydrogen chloride (Cl): reverse of the exchange of bromine for chlorine, -11.8, -10.2
- COP(=O)(OCCl)C(C)CCBr + hydrogen chloride (Cl) -> COP(=O)(OC)C(C)CCBr + chlorine (ClCl): reverse of the chlorination of a saturated carbon, 119.4, 112.6
- C=CC(C)P(=O)(OC)OC + hydrogen bromide (Br) -> COP(=O)(OC)C(C)CCBr: reverse of the loss of hydrogen bromide, -73.8, -27.6
- bromoethane (CCBr) + COP(=O)(OC)C(C)C -> COP(=O)(OC)C(C)CCBr + methane (C): reverse of the exchange of groups with methane, -14.5, -1.9
- CCCBr + CCP(=O)(OC)OC -> COP(=O)(OC)C(C)CCBr + methane (C): reverse of the exchange of groups with methane, -16.3, -2.6
- acetonitrile (CC#N) + CCC(C)P(=O)(OC)OC -> COP(=O)(OC)C(C)CCC#N + methane (C): reverse of the exchange of groups with methane, -11.6, -2.5
- COP(=O)(OCCl)C(C)CCC#N + hydrogen chloride (Cl) -> COP(=O)(OC)C(C)CCC#N + chlorine (ClCl): reverse of the chlorination of a saturated carbon, 122.7, 118.5
- COP(=O)(OC)C(C)C(Cl)CC#N + hydrogen chloride (Cl) -> COP(=O)(OC)C(C)CCC#N + chlorine (ClCl): reverse of the chlorination of a saturated carbon, 116.4, 114.3
- COP(=O)(OC)C(C)CCC(N)=O -> COP(=O)(OC)C(C)CCC#N + water (O): reverse of the addition of water to the C≡N bond, 88.3, 38.8
- CCCC#N + CCP(=O)(OC)OC -> COP(=O)(OC)C(C)CCC#N + methane (C): reverse of the exchange of groups with methane, -12.8, 1.0
- methanol (CO) + COP(=O)(O)C(C)CCC#N -> COP(=O)(OC)C(C)CCC#N + water (O): reverse of the hydrolysis of the phosphate, -7.2, -3.2
- COP(=O)(OC)C(C)CC(Cl)CN + hydrogen chloride (Cl) -> COP(=O)(OC)C(C)CCCN + chlorine (ClCl): reverse of the chlorination of a saturated carbon, 134.4, 133.2
- CCC(C)P(=O)(OC)OC + ethylamine (CCN) -> COP(=O)(OC)C(C)CCCN + methane (C): reverse of the exchange of groups with methane, -12.3, 0.4
- COP(=O)(OC)C(C)C(Cl)CCN + hydrogen chloride (Cl) -> COP(=O)(OC)C(C)CCCN + chlorine (ClCl): reverse of the chlorination of a saturated carbon, 134.8, 131.9
- CCCCN + CCP(=O)(OC)OC -> COP(=O)(OC)C(C)CCCN + methane (C): reverse of the exchange of groups with methane, -13.2, 1.8
- methanol (CO) + COP(=O)(O)C(C)CCCN -> COP(=O)(OC)C(C)CCCN + water (O): reverse of the hydrolysis of the phosphate, 1.4, 1.0
- CCF + COP(=O)(OC)C(C)C -> COP(=O)(OC)C(C)CCF + methane (C): reverse of the exchange of groups with methane, -9.5, 2.4
- COP(=O)(OC)C(CCl)CCF + hydrogen chloride (Cl) -> COP(=O)(OC)C(C)CCF + chlorine (ClCl): reverse of the chlorination of a saturated carbon, 113.6, 111.7
- methanol (CO) + COP(=O)(O)C(C)CCF -> COP(=O)(OC)C(C)CCF + water (O): reverse of the hydrolysis of the phosphate, -11.5, -5.9
- COP(=O)(OC)C(C)C(Cl)CF + hydrogen chloride (Cl) -> COP(=O)(OC)C(C)CCF + chlorine (ClCl): reverse of the chlorination of a saturated carbon, 113.4, 111.3
- COP(=O)(OCCl)OC(C)CC[N+](=O)[O-] + hydrogen chloride (Cl) -> COP(=O)(OC)OC(C)CC[N+](=O)[O-] + chlorine (ClCl): reverse of the chlorination of a saturated carbon, 116.3, 111.1
- CC[N+](=O)[O-] + COP(=O)(OC)OC(C)C -> COP(=O)(OC)OC(C)CC[N+](=O)[O-] + methane (C): reverse of the exchange of groups with methane, -17.3, -1.2
- CC(O)CC[N+](=O)[O-] + COP(=O)(O)OC -> COP(=O)(OC)OC(C)CC[N+](=O)[O-] + water (O): reverse of the hydrolysis of the phosphate, -17.1, -4.0
- methanol (CO) + COP(=O)(O)OC(C)CC[N+](=O)[O-] -> COP(=O)(OC)OC(C)CC[N+](=O)[O-] + water (O): reverse of the hydrolysis of the phosphate, -7.7, -4.2
- COP(=O)(OC)OC(C)CC(Cl)[N+](=O)[O-] + hydrogen chloride (Cl) -> COP(=O)(OC)OC(C)CC[N+](=O)[O-] + chlorine (ClCl): reverse of the chlorination of a saturated carbon, 96.0, 93.6
- COP(=O)(OC)OC(C)CCN + 2 water (O) -> COP(=O)(OC)OC(C)CC[N+](=O)[O-] + 3 hydrogen ([H][H]): reverse of the reduction of the nitro group with hydrogen, 422.4, 412.4
- ethane (CC) + CSCCCBr -> CSC(C)CCBr + methane (C): reverse of the exchange of groups with methane, -18.7, -14.7
- CSC(CCl)CCBr + hydrogen chloride (Cl) -> CSC(C)CCBr + chlorine (ClCl): reverse of the chlorination of a saturated carbon, 119.7, 117.0
- CSC(C)CCN + hydrogen bromide (Br) -> CSC(C)CCBr + ammonia (N): reverse of the exchange of bromine for amino, -25.5, -27.7
- CC(CCBr)S(C)=O + water (O) -> CSC(C)CCBr + hydrogen peroxide (OO): reverse of the oxidation of the sulfur atom with hydrogen peroxide, 218.6, 211.3
- C=CC(C)SC + hydrogen bromide (Br) -> CSC(C)CCBr: reverse of the loss of hydrogen bromide, -68.0, -22.8
- CCCBr + CCSC -> CSC(C)CCBr + methane (C): reverse of the exchange of groups with methane, -20.7, -10.2
- CSC(C)CC(Cl)Br + hydrogen chloride (Cl) -> CSC(C)CCBr + chlorine (ClCl): reverse of the chlorination of a saturated carbon, 111.9, 109.0
- CSC(C)CCCl + hydrogen bromide (Br) -> CSC(C)CCBr + hydrogen chloride (Cl): reverse of the exchange of bromine for chlorine, -9.4, -8.9
- CSC(CCl)CCC#N + hydrogen chloride (Cl) -> CSC(C)CCC#N + chlorine (ClCl): reverse of the chlorination of a saturated carbon, 118.7, 116.3
- CCC#N + CSC(C)C -> CSC(C)CCC#N + methane (C): reverse of the exchange of groups with methane, -14.0, -4.2
- CSC(C)CCC(N)=O -> CSC(C)CCC#N + water (O): reverse of the addition of water to the C≡N bond, 73.4, 23.8
- CSC(C)(Cl)CCC#N + hydrogen chloride (Cl) -> CSC(C)CCC#N + chlorine (ClCl): reverse of the chlorination of a saturated carbon, 125.0, 121.0
- CCCC#N + CCSC -> CSC(C)CCC#N + methane (C): reverse of the exchange of groups with methane, -20.5, -10.1
- CC(CCC#N)S(C)=O + water (O) -> CSC(C)CCC#N + hydrogen peroxide (OO): reverse of the oxidation of the sulfur atom with hydrogen peroxide, 218.2, 211.1
- CSC(C)CCC(C)O -> CSC(C)CCC(C)=O + hydrogen ([H][H]): reverse of the hydrogenation of the C=O bond, 49.9, 14.9
- CN=C(C)CCC(C)SC + water (O) -> CSC(C)CCC(C)=O + methylamine (CN): reverse of the imine formation with methylamine, -7.2, -7.8
- CSC(C)CCC(C)(O)O -> CSC(C)CCC(C)=O + water (O): reverse of the hydration of the carbonyl group, 17.4, -31.5
- COC(C)(O)CCC(C)SC -> CSC(C)CCC(C)=O + methanol (CO): reverse of the addition of methanol to the carbonyl group, 29.4, -24.1
- ethane (CC) + CSC(C)CCC=O -> CSC(C)CCC(C)=O + methane (C): reverse of the exchange of groups with methane, -44.4, -41.4
- CSC(C)CCC(=O)CCl + hydrogen chloride (Cl) -> CSC(C)CCC(C)=O + chlorine (ClCl): reverse of the chlorination of a saturated carbon, 106.7, 104.1
- CC(=O)CCC(C)SCCl + hydrogen chloride (Cl) -> CSC(C)CCC(C)=O + chlorine (ClCl): reverse of the chlorination of a saturated carbon, 116.1, 115.5
- CSC(C)CCC(C)=NO + water (O) -> CSC(C)CCC(C)=O + hydroxylamine (NO): reverse of the oxime formation, 37.6, 32.3
- CCC(F)(F)F + CSC(C)C -> CSC(C)CCC(F)(F)F + methane (C): reverse of the exchange of groups with methane, -9.3, 1.8
- CCCC(F)(F)F + CCSC -> CSC(C)CCC(F)(F)F + methane (C): reverse of the exchange of groups with methane, -18.3, -6.1
- CSC(C)C(Cl)CC(F)(F)F + hydrogen chloride (Cl) -> CSC(C)CCC(F)(F)F + chlorine (ClCl): reverse of the chlorination of a saturated carbon, 119.2, 115.3
- CSC(C)CC(Cl)C(F)(F)F + hydrogen chloride (Cl) -> CSC(C)CCC(F)(F)F + chlorine (ClCl): reverse of the chlorination of a saturated carbon, 108.7, 105.8
- CC(CCC(F)(F)F)S(C)=O + water (O) -> CSC(C)CCC(F)(F)F + hydrogen peroxide (OO): reverse of the oxidation of the sulfur atom with hydrogen peroxide, 215.7, 209.8
- CSC(C)CCC(=O)O + ammonia (N) -> CSC(C)CCC(N)=O + water (O): reverse of the hydrolysis of the C(=O)-N bond, -5.0, -3.3
- CSC(C)(Cl)CCC(N)=O + hydrogen chloride (Cl) -> CSC(C)CCC(N)=O + chlorine (ClCl): reverse of the chlorination of a saturated carbon, 128.8, 123.2
- CC(CCC(N)=O)S(C)=O + water (O) -> CSC(C)CCC(N)=O + hydrogen peroxide (OO): reverse of the oxidation of the sulfur atom with hydrogen peroxide, 223.9, 214.8
- CSC(C)C(Cl)CC(N)=O + hydrogen chloride (Cl) -> CSC(C)CCC(N)=O + chlorine (ClCl): reverse of the chlorination of a saturated carbon, 125.6, 121.2
- CCC(N)=O + CSC(C)C -> CSC(C)CCC(N)=O + methane (C): reverse of the exchange of groups with methane, -17.3, -1.1
- CSC(C)CCC(C)C -> CSC(C)CCC1CC1 + hydrogen ([H][H]): reverse of the opening of the three-membered ring with hydrogen, 155.8, 122.0
- CC(CCC1CC1)SCCl + hydrogen chloride (Cl) -> CSC(C)CCC1CC1 + chlorine (ClCl): reverse of the chlorination of a saturated carbon, 116.2, 114.5
- CSC(C)CCC1(Cl)CC1 + hydrogen chloride (Cl) -> CSC(C)CCC1CC1 + chlorine (ClCl): reverse of the chlorination of a saturated carbon, 129.6, 128.0
- CCCC1CC1 + CCSC -> CSC(C)CCC1CC1 + methane (C): reverse of the exchange of groups with methane, -19.3, -6.7
- CCCCCC(C)SC -> CSC(C)CCC1CC1 + hydrogen ([H][H]): reverse of the opening of the three-membered ring with hydrogen, 149.5, 117.8
- CC(CCC1CC1)S(C)=O + water (O) -> CSC(C)CCC1CC1 + hydrogen peroxide (OO): reverse of the oxidation of the sulfur atom with hydrogen peroxide, 218.8, 214.0
- ethane (CC) + CSCCCCN -> CSC(C)CCCN + methane (C): reverse of the exchange of groups with methane, -17.9, -13.6
- CSC(CCl)CCCN + hydrogen chloride (Cl) -> CSC(C)CCCN + chlorine (ClCl): reverse of the chlorination of a saturated carbon, 120.0, 118.3
- CCC(C)SC + ethylamine (CCN) -> CSC(C)CCCN + methane (C): reverse of the exchange of groups with methane, -12.1, -1.1
- CC(CCCN)SCCl + hydrogen chloride (Cl) -> CSC(C)CCCN + chlorine (ClCl): reverse of the chlorination of a saturated carbon, 116.6, 114.6
- CC(CCCN)S(C)=O + water (O) -> CSC(C)CCCN + hydrogen peroxide (OO): reverse of the oxidation of the sulfur atom with hydrogen peroxide, 219.5, 209.0